# Enthalpies of isomers of C8H6N6O3, computed (isolated molecules, 298.15 K, ±0.7 kcal/mol)

isomer: enthalpy above the lowest of these (kcal/mol)
O=C(Nc1[nH]ccc1[N+](=O)[O-])c1nccnn1: 78.3
O=Cc1cc(N(/C=N\O)c2ncno2)ncn1: 73.2
O=C(Nc1nc(C(=O)O)n[nH]1)c1cccnn1: 0.0